# Calculated conformers of O=Cc1cccc2cccnc12 (gas phase, atoms numbered as in the SMILES, hydrogens last, from a machine-learned potential, ±0.1 kcal/mol)

conformer: shape | ΔE (kcal/mol)
1: O1-C2-C3-C4 0° | 0.00
2: O1-C2-C3-C4 -179° | 5.27

19
O=Cc1cccc2cccnc12 conformer 1, 0.00 kcal/mol
O 0.666 -0.815 3.707
C -0.030 -0.471 2.776
C 0.487 -0.363 1.388
C 1.808 -0.659 1.137
C 2.338 -0.570 -0.163
C 1.536 -0.183 -1.207
C 0.174 0.129 -0.989
C -0.691 0.529 -2.033
C -1.998 0.811 -1.745
C -2.436 0.692 -0.406
N -1.669 0.326 0.594
C -0.364 0.040 0.320
H -1.088 -0.219 2.914
H 2.427 -0.963 1.970
H 3.378 -0.807 -0.335
H 1.933 -0.111 -2.211
H -0.308 0.605 -3.043
H -2.693 1.118 -2.511
H -3.468 0.913 -0.161

19
O=Cc1cccc2cccnc12 conformer 2, 5.27 kcal/mol
O -2.307 -2.535 0.557
C -2.484 -1.408 0.171
C -1.468 -0.343 -0.048
C -1.967 0.869 -0.470
C -1.134 1.978 -0.717
C 0.217 1.857 -0.535
C 0.778 0.629 -0.105
C 2.169 0.475 0.086
C 2.656 -0.735 0.497
C 1.740 -1.787 0.715
N 0.441 -1.688 0.553
C -0.058 -0.492 0.145
H -3.507 -1.052 -0.065
H -3.036 0.965 -0.614
H -1.563 2.912 -1.047
H 0.878 2.694 -0.719
H 2.826 1.315 -0.097
H 3.712 -0.897 0.654
H 2.105 -2.755 1.039